Deprotonation enthalpies of O=CCC=CC(=O)C[N+](=O)[O-], computed (isolated molecules, 298.15 K, ±2 kJ/mol):

ion formed	atom	deprotonation enthalpy (kJ/mol)
O=C[CH-]C=CC(=O)C[N+](=O)[O-]	C	1339.6
O=CCC=CC(=O)[CH-][N+](=O)[O-]	C	1365.1